**Reaction enthalpies from bond strengths (calculated, gas phase, 298.15 K, bond dissociation enthalpies in kJ/mol, ±2 kJ/mol)**

O=CC=CC(O)CCl + hydrogen fluoride (F) -> O=CC=CC(O)CF + hydrogen chloride (Cl); broken C-Cl in O=CC=CC(O)CCl 359.5, F-H in hydrogen fluoride (F) 570.3; formed C-F in O=CC=CC(O)CF 475.4, Cl-H in hydrogen chloride (Cl) 431.1; ΔH 929.8 - 906.5 = 23.3 kJ/mol

Fc1nc(Br)cs1 + ammonia (N) -> Nc1csc(F)n1 + hydrogen bromide (Br); broken C-Br in Fc1nc(Br)cs1 342.0, N-H in ammonia (N) 448.6; formed C-N in Nc1csc(F)n1 451.0, Br-H in hydrogen bromide (Br) 364.7; ΔH 790.6 - 815.7 = -25.1 kJ/mol

COC(=O)c1ccc(Cl)cn1 + hydrogen peroxide (OO) -> COC(=O)c1ccc(Cl)c(O)n1 + water (O); broken C-H in COC(=O)c1ccc(Cl)cn1 454.7, O-O in hydrogen peroxide (OO) 209.5; formed C-O in COC(=O)c1ccc(Cl)c(O)n1 479.9, H-O in water (O) 496.4; ΔH 664.2 - 976.3 = -312.1 kJ/mol